Isomers (calculated, isolated molecules, 298.15 K)

**C9H14O (±0.2 kcal/mol)**

isomer	relative enthalpy (kcal/mol)
C=CC/C=C/C(=C)CCO	0.0
C=CC/C=C\C(=C)CCO	3.3

**C6H5NO2 (±0.19 kcal/mol)**

isomer	relative enthalpy (kcal/mol)
C#CC(=C)/C=C/[N+](=O)[O-]	0.0
C#CC(=C)/C=C\[N+](=O)[O-]	7.4

**C3H6N2O2 (±0.17 kcal/mol)**

isomer	relative enthalpy (kcal/mol)
C/N=C(/C)[N+](=O)[O-]	0.0
C/N=C(\C)[N+](=O)[O-]	1.6

**C9H18OSi (±0.2 kcal/mol)**

isomer	relative enthalpy (kcal/mol)
C=C[C@H]([SiH3])O/C=C/C(C)(C)C	0.0
C=C[C@H]([SiH3])O/C=C\C(C)(C)C	0.6

**C8H9NO2 (±0.5 kcal/mol)**

isomer	relative enthalpy (kcal/mol)
CC(=O)CC(=O)/C=C/CC#N	0.0
COC(=O)/C=C/C=C/CC#N	2.6
C=C(C)/C=C/C(=O)OCC#N	5.0
C=C(C)COC(=O)/C=C/C#N	6.2
C=CCOC(=O)/C=C/CC#N	8.4
N#C/C=C/C(=O)OCC1CC1	14.3
C#CCC(=O)/C=C\NC(C)=O	14.7
C=C/C=C/C=C/C=C/[N+](=O)[O-]	81.9

**C5H10N2O2 (±0.19 kcal/mol)**

isomer	relative enthalpy (kcal/mol)
CCC/C(=N/C)[N+](=O)[O-]	0.0
CCC/C(=N\C)[N+](=O)[O-]	1.9

**C11H21NS (±0.2 kcal/mol)**

isomer	relative enthalpy (kcal/mol)
C1CC[C@H]2CCNCC[C@H]2CSC1	0.0
C1CC[C@H]2CCNCC[C@@H]2CSC1	0.2

**C9H20S (±0.5 kcal/mol)**

isomer	relative enthalpy (kcal/mol)
CS[C@H](C)CCC(C)(C)C	0.0
CSCCCCC(C)(C)C	1.6
CSCC[C@H](C)C(C)(C)C	2.3
CSCCCCCC(C)C	3.8